**Reaction enthalpies from bond strengths (computed, gas phase, 298.15 K, bond dissociation enthalpies in kJ/mol, ±2 kJ/mol)**

CC(C=O)C1CO1 + F (hydrogen fluoride) -> CC(F)C1CO1 + C=O (formaldehyde): ΔH 67.5 kJ/mol
  broken: C-C in CC(C=O)C1CO1 330.7, F-H in F (hydrogen fluoride) 570.3
  formed: C-F in CC(F)C1CO1 465.0, C-H in C=O (formaldehyde) 368.5

C#CC1COC(C#C)C1 + CCl (chloromethane) -> C#CC (propyne) + C#CC1CC(Cl)CO1: ΔH -11.3 kJ/mol
  broken: C-C in C#CC1COC(C#C)C1 511.9, C-Cl in CCl (chloromethane) 349.7
  formed: C-C in C#CC (propyne) 528.0, C-Cl in C#CC1CC(Cl)CO1 344.9

C=CCC=NC + C (methane) -> C=C(C)CC=NC + [H][H] (hydrogen): ΔH 36.8 kJ/mol
  broken: C-H in C=CCC=NC 453.3, C-H in C (methane) 438.0
  formed: C-C in C=C(C)CC=NC 419.1, H-H in [H][H] (hydrogen) 435.4

O=CCCC(=O)C1CO1 + OO (hydrogen peroxide) -> O=CCCO + O=C(O)C1CO1 (carboxyoxirane): ΔH -277.8 kJ/mol
  broken: C-C in O=CCCC(=O)C1CO1 369.4, O-O in OO (hydrogen peroxide) 209.5
  formed: C-O in O=CCCO 400.4, C-O in O=C(O)C1CO1 (carboxyoxirane) 456.3